Geometry of C=CN1CC[C@H](CC)CC1=O, C9H15NO, computed (gas phase, Å, at the energy minimum)

Rotational constants (GHz): 2.274, 0.656, 0.532

26
C9H15NO
H 0.9182 -1.5862 -1.3042
H -1.9422 1.2587 0.1743
C -0.6456 -0.1194 -0.8767
H -0.1200 0.6503 -1.4547
C -1.3027 -1.2875 -3.0518
H 1.2599 2.6145 2.8876
C 0.3527 -1.1904 -0.4636
H 0.2331 2.1181 0.6670
C 2.0927 0.7618 2.2366
H -2.4869 0.1171 -1.9374
N 1.1130 0.3474 1.3308
H 2.9141 0.0669 2.3063
H -2.1496 -1.6144 -3.6528
H -0.4129 1.4627 2.1660
H -0.1872 -2.0348 -0.0225
C -1.1756 0.5148 0.3963
H -1.6418 -0.2592 1.0125
O 2.4122 -1.4048 0.6955
H -0.6600 -2.1518 -2.8919
H -2.3081 -1.4383 -1.1518
C -1.7717 -0.6839 -1.7352
H -0.7413 -0.5570 -3.6353
C 2.0570 1.8902 2.9510
C 1.3860 -0.7655 0.5571
H 2.8699 2.0987 3.6275
C -0.0634 1.1918 1.1693